Enthalpies of homolysis (computed, isolated molecules, 298.15 K, machine-learned potential, ±2 kJ/mol)

**C#CCC(=O)NCCN**

bond: radicals formed | enthalpy of homolysis (kJ/mol)
C-H: [C]#CCC(=O)NCCN + hydrogen atom, [H] | 559
C-C: [C]#C + [CH2]C(=O)NCCN | 511
N-H: C#CCC(=O)[N]CCN + hydrogen atom, [H] | 459
C-N: C#CCC([NH])=O + [CH2]CN | 421
C-N: C#CC[C]=O + [NH]CCN | 419
N-H: C#CCC(=O)NCC[NH] + hydrogen atom, [H] | 419
C-H: C#CCC(=O)NC[CH]N + hydrogen atom, [H] | 395
C-H: C#CCC(=O)N[CH]CN + hydrogen atom, [H] | 386
C-N: C#CCC(=O)NC[CH2] + amino radical, [NH2] | 367
C-H: C#C[CH]C(=O)NCCN + hydrogen atom, [H] | 363
C-C: C#CCC(=O)N[CH2] + [CH2]N | 325
C-C: C#C[CH2] + NCCN[C]=O | 322

**C#CCC(=O)NCCl**

C-H: [C]#CCC(=O)NCCl + hydrogen atom, [H] | 560
C-C: [C]#C + [CH2]C(=O)NCCl | 516
N-H: C#CCC(=O)[N]CCl + hydrogen atom, [H] | 471
C-N: C#CC[C]=O + [NH]CCl | 414
C-N: C#CCC([NH])=O + [CH2]Cl | 407
C-H: C#CCC(=O)N[CH]Cl + hydrogen atom, [H] | 396
C-H: C#C[CH]C(=O)NCCl + hydrogen atom, [H] | 362
C-C: C#C[CH2] + O=[C]NCCl | 328
C-Cl: C#CCC(=O)N[CH2] + chlorine atom, [Cl] | 325

**C#CCC(=O)NCN**

C-H: [C]#CCC(=O)NCN + hydrogen atom, [H] | 559
C-C: [C]#C + [CH2]C(=O)NCN | 511
N-H: C#CCC(=O)[N]CN + hydrogen atom, [H] | 464
N-H: C#CCC(=O)NC[NH] + hydrogen atom, [H] | 428
C-N: C#CC[C]=O + [NH]CN | 418
C-N: C#CCC([NH])=O + [CH2]N | 398
C-H: C#CCC(=O)N[CH]N + hydrogen atom, [H] | 392
C-H: C#C[CH]C(=O)NCN + hydrogen atom, [H] | 363
C-N: C#CCC(=O)N[CH2] + amino radical, [NH2] | 347
C-C: C#C[CH2] + NCN[C]=O | 323

**C#CCC(=O)NCN(C)C**

C-H: [C]#CCC(=O)NCN(C)C + hydrogen atom, [H] | 559
C-C: [C]#C + [CH2]C(=O)NCN(C)C | 512
N-H: C#CCC(=O)[N]CN(C)C + hydrogen atom, [H] | 458
C-N: C#CC[C]=O + CN(C)C[NH] | 420
C-H: C#CCC(=O)N[CH]N(C)C + hydrogen atom, [H] | 391
C-N: C#CCC([NH])=O + [CH2]N(C)C | 391
C-H: C#CCC(=O)NCN([CH2])C + hydrogen atom, [H] | 386
C-H: C#C[CH]C(=O)NCN(C)C + hydrogen atom, [H] | 366
C-N: C#CCC(=O)NC[N]C + methyl radical, [CH3] | 339
C-C: C#C[CH2] + CN(C)CN[C]=O | 322
C-N: C#CCC(=O)N[CH2] + C[N]C | 317

**C#CCC(=O)NCS**

C-H: [C]#CCC(=O)NCS + hydrogen atom, [H] | 559
C-C: [C]#C + [CH2]C(=O)NCS | 509
N-H: C#CCC(=O)[N]CS + hydrogen atom, [H] | 461
C-N: C#CC[C]=O + [NH]CS | 416
C-N: C#CCC([NH])=O + [CH2]S | 389
C-H: C#CCC(=O)N[CH]S + hydrogen atom, [H] | 385
S-H: C#CCC(=O)NC[S] + hydrogen atom, [H] | 370
C-H: C#C[CH]C(=O)NCS + hydrogen atom, [H] | 362
C-C: C#C[CH2] + O=[C]NCS | 328
C-S: C#CCC(=O)N[CH2] + sulfanyl radical, [SH] | 288

**C#CCC(=O)NCS(C)(=O)=O**

C-H: [C]#CCC(=O)NCS(C)(=O)=O + hydrogen atom, [H] | 561
C-C: [C]#C + [CH2]C(=O)NCS(C)(=O)=O | 508
N-H: C#CCC(=O)[N]CS(C)(=O)=O + hydrogen atom, [H] | 472
C-H: C#CCC(=O)NCS([CH2])(=O)=O + hydrogen atom, [H] | 436
C-N: C#CCC([NH])=O + [CH2]S(C)(=O)=O | 426
C-N: C#CC[C]=O + CS(=O)(=O)C[NH] | 421
C-H: C#CCC(=O)N[CH]S(C)(=O)=O + hydrogen atom, [H] | 391
C-H: C#C[CH]C(=O)NCS(C)(=O)=O + hydrogen atom, [H] | 362
C-C: C#C[CH2] + CS(=O)(=O)CN[C]=O | 330
C-S: C#CCC(=O)NC[S](=O)=O + methyl radical, [CH3] | 303
C-S: C#CCC(=O)N[CH2] + C[S](=O)=O | 274

**C#CCCC(=O)NC**

C-H: [C]#CCCC(=O)NC + hydrogen atom, [H] | 557
C-C: [C]#C + [CH2]CC(=O)NC | 523
N-H: C#CCCC(=O)[N]C + hydrogen atom, [H] | 449
C-N: C#CCC[C]=O + C[NH] | 404
C-H: C#CC[CH]C(=O)NC + hydrogen atom, [H] | 398
C-N: C#CCCC([NH])=O + methyl radical, [CH3] | 397
C-H: C#CCCC(=O)N[CH2] + hydrogen atom, [H] | 393
C-H: C#C[CH]CC(=O)NC + hydrogen atom, [H] | 372
C-C: C#CC[CH2] + CN[C]=O | 370
C-C: C#C[CH2] + [CH2]C(=O)NC | 315

**C#CCCC(=O)NCB(O)O**

B-O: C#CCCC(=O)NC[B]O + hydroxyl radical, [OH] | 648
C-H: [C]#CCCC(=O)NCB(O)O + hydrogen atom, [H] | 557
C-C: [C]#C + [CH2]CC(=O)NCB(O)O | 525
O-H: C#CCCC(=O)NCB([O])O + hydrogen atom, [H] | 504
N-H: C#CCCC(=O)[N]CB(O)O + hydrogen atom, [H] | 443
C-B: C#CCCC(=O)N[CH2] + O[B]O | 418
C-N: C#CCC[C]=O + [NH]CB(O)O | 411
C-H: C#CC[CH]C(=O)NCB(O)O + hydrogen atom, [H] | 398
C-N: C#CCCC([NH])=O + [CH2]B(O)O | 394
C-H: C#C[CH]CC(=O)NCB(O)O + hydrogen atom, [H] | 386
C-C: C#CC[CH2] + O=[C]NCB(O)O | 380
C-H: C#CCCC(=O)N[CH]B(O)O + hydrogen atom, [H] | 363
C-C: C#C[CH2] + [CH2]C(=O)NCB(O)O | 315